Isomers of C10H17ClN2O4S, computed (isolated molecules, 298.15 K, from a machine-learned potential, ±1.2 kJ/mol)

isomer: ΔH relative to the lowest isomer listed (kJ/mol)
CC(=O)N[C@]1(C)CCC[C@@H](S(=O)(=O)NC=O)[C@H]1Cl: 3
CC(=O)N[C@]1(C)CCC[C@H](S(=O)(=O)NC=O)[C@@H]1Cl: 0
CC(=O)N[C@]1(C)CCC[C@H](S(=O)(=O)NC=O)[C@H]1Cl: 6
CC(=O)N[C@]1(C)CCC[C@@H](S(=O)(=O)NC=O)[C@@H]1Cl: 23